Electron affinities of radicals (calculated, isolated molecules, 298.15 K, from a machine-learned potential, ±0.02 eV)

| radical | anion | electron affinity (eV) |
| --- | --- | --- |
| CC(=O)[CH]NC(=O)OCC1CC1 | CC(=O)[CH-]NC(=O)OCC1CC1 | 1.740 |
| C=CS(=O)(=O)[CH]Cc1ccco1 | C=CS(=O)(=O)[CH-]Cc1ccco1 | 2.296 |
| [CH2]C(=O)CNC(=O)OCC1CC1 | [CH2-]C(=O)CNC(=O)OCC1CC1 | 2.319 |
| CC(=O)CC(=O)CC(=O)O[O] | CC(=O)CC(=O)CC(=O)O[O-] | 2.863 |
| CC[N]S(=O)(=O)c1cccc(C(C)C)c1 | CC[N-]S(=O)(=O)c1cccc(C(C)C)c1 | 3.063 |
| CC(=O)C[N]C(=O)OCC1CC1 | CC(=O)C[N-]C(=O)OCC1CC1 | 3.089 |
| [CH2]C(=O)CC(=O)CC(=O)OO | [CH2-]C(=O)CC(=O)CC(=O)OO | 3.142 |
| CC(=O)[CH]C(=O)CC(=O)OO | CC(=O)[CH-]C(=O)CC(=O)OO | 3.245 |
| CC(=O)CC(=O)[CH]C(=O)OO | CC(=O)CC(=O)[CH-]C(=O)OO | 3.384 |